**Tautomers, computed (gas phase, 298.15 K, ±3 kJ/mol)**

tautomer A: tautomer B | ΔH (A to B) (kJ/mol) | ΔG (A to B) (kJ/mol)
COC(=O)c1ccc2ccc(C(C)=O)nc2c1: C=C(O)c1ccc2ccc(C(=O)OC)cc2n1 | 32 | 36
C=CC(CO)NC(=O)c1ccccc1: C=CC(CO)N=C(O)c1ccccc1 | 50 | 51
CC(=O)N1CCOC1: C=C(O)N1CCOC1 | 99 | 101
N#Cc1ccc(C2C=C(CC(=O)O)C2)cc1: N#Cc1ccc(C2C=C(C=C(O)O)C2)cc1 | 82 | 83